## Conformers, computed (isolated molecules, atoms numbered as in the SMILES, hydrogens last, machine-learned potential, ±0.1 kcal/mol)

### C=C[C@H]1Nc2c1nnc([N+](=O)[O-])c2/N=C(\N)c1ncncn1

| conformer | shape | ΔE (kcal/mol) |
| --- | --- | --- |
| 1 | C1-C2-C3-N4 125°; N8-C9-N10-O11 120°; C9-C13-N14-C15 92°; N14-C15-N16-H28 -23°; N14-C15-C17-N18 -8° | 0.00 |
| 2 | C1-C2-C3-N4 6°; N8-C9-N10-O11 60°; C9-C13-N14-C15 -93°; N14-C15-N16-H28 23°; N14-C15-C17-N18 -173° | 0.21 |
| 3 | C1-C2-C3-N4 133°; N8-C9-N10-O11 -118°; C9-C13-N14-C15 -91°; N14-C15-N16-H28 168°; N14-C15-C17-N18 -171° | 0.23 |
| 4 | C1-C2-C3-N4 -121°; N8-C9-N10-O11 60°; C9-C13-N14-C15 -92°; N14-C15-N16-H28 23°; N14-C15-C17-N18 9° | 0.34 |

### C=C[C@H]1Nc2ncoc2C[C@H](OC)N1

| conformer | shape | ΔE (kcal/mol) |
| --- | --- | --- |
| 1 | C1-C2-C3-N4 4°; C10-C11-O12-C13 168° | 0.00 |
| 2 | C1-C2-C3-N4 133°; C10-C11-O12-C13 168° | 1.47 |
| 3 | C1-C2-C3-N4 112°; C10-C11-O12-C13 169° | 1.76 |
| 4 | C1-C2-C3-N4 121°; C10-C11-O12-C13 66° | 3.15 |
| 5 | C1-C2-C3-N4 -14°; C10-C11-O12-C13 67° | 4.41 |

### C=C[C@H]1Nc2ncoc2C[C@@H](OC)N1

| conformer | shape | ΔE (kcal/mol) |
| --- | --- | --- |
| 1 | C1-C2-C3-N4 -13°; C10-C11-O12-C13 -168° | 0.00 |
| 2 | C1-C2-C3-N4 -136°; C10-C11-O12-C13 -168° | 0.23 |
| 3 | C1-C2-C3-N4 110°; C10-C11-O12-C13 -168° | 0.26 |
| 4 | C1-C2-C3-N4 -13°; C10-C11-O12-C13 -69° | 3.75 |
| 5 | C1-C2-C3-N4 -10°; C10-C11-O12-C13 75° | 4.21 |

### C=C[C@H]1O[C@](C#Cc2ccccn2)(C(F)(F)F)CC[C@H]1CN

| conformer | shape | ΔE (kcal/mol) |
| --- | --- | --- |
| 1 | C1-C2-C3-O4 2°; O4-C5-C14-F15 59°; C19-C20-C21-N22 58°; C20-C21-N22-H38 57° | 0.00 |
| 2 | C1-C2-C3-O4 -1°; O4-C5-C14-F15 51°; C19-C20-C21-N22 -157°; C20-C21-N22-H38 165°; C2 on C3 equatorial; C6 on C5 equatorial; C14 on C5 axial; C21 on C20 axial | 0.57 |
| 3 | C1-C2-C3-O4 -3°; O4-C5-C14-F15 -68°; C19-C20-C21-N22 -157°; C20-C21-N22-H38 -64°; C2 on C3 equatorial; C6 on C5 equatorial; C14 on C5 axial; C21 on C20 axial | 1.07 |
| 4 | C1-C2-C3-O4 2°; O4-C5-C14-F15 -60°; C19-C20-C21-N22 -55°; C20-C21-N22-H38 173° | 1.68 |
| 5 | C1-C2-C3-O4 131°; O4-C5-C14-F15 60°; C19-C20-C21-N22 63°; C20-C21-N22-H38 -73° | 2.20 |

### C=C[C@H]1O[C@@](C#Cc2ccccn2)(C(F)(F)F)CC[C@H]1CN

| conformer | shape | ΔE (kcal/mol) |
| --- | --- | --- |
| 1 | C1-C2-C3-O4 3°; O4-C5-C14-F15 178°; C19-C20-C21-N22 -55°; C20-C21-N22-H38 174°; C2 on C3 equatorial; C6 on C5 axial; C14 on C5 equatorial; C21 on C20 axial | 0.00 |
| 2 | C1-C2-C3-O4 3°; O4-C5-C14-F15 178°; C19-C20-C21-N22 60°; C20-C21-N22-H38 61°; C2 on C3 equatorial; C6 on C5 axial; C14 on C5 equatorial; C21 on C20 axial | 0.20 |
| 3 | C1-C2-C3-O4 3°; O4-C5-C14-F15 -61°; C19-C20-C21-N22 -58°; C20-C21-N22-H38 -54°; C2 on C3 equatorial; C6 on C5 axial; C14 on C5 equatorial; C21 on C20 axial | 1.01 |
| 4 | C1-C2-C3-O4 135°; O4-C5-C14-F15 59°; C19-C20-C21-N22 -55°; C20-C21-N22-H38 79°; C2 on C3 equatorial; C6 on C5 axial; C14 on C5 equatorial; C21 on C20 axial | 1.22 |
| 5 | C1-C2-C3-O4 2°; O4-C5-C14-F15 59°; C19-C20-C21-N22 67°; C20-C21-N22-H38 48°; C2 on C3 equatorial; C6 on C5 axial; C14 on C5 equatorial; C21 on C20 axial | 2.33 |

### C=C[C@H]1O[C@@](C#Cc2ccccn2)(C(F)(F)F)CC[C@@H]1CN

| conformer | shape | ΔE (kcal/mol) |
| --- | --- | --- |
| 1 | C1-C2-C3-O4 -8°; O4-C5-C14-F15 178°; C19-C20-C21-N22 -67°; C20-C21-N22-H38 -170°; C2 on C3 equatorial; C6 on C5 axial; C14 on C5 equatorial; C21 on C20 equatorial | 0.00 |
| 2 | C1-C2-C3-O4 -6°; O4-C5-C14-F15 -61°; C19-C20-C21-N22 -65°; C20-C21-N22-H38 -77°; C2 on C3 equatorial; C6 on C5 axial; C14 on C5 equatorial; C21 on C20 equatorial | 0.31 |
| 3 | C1-C2-C3-O4 -12°; O4-C5-C14-F15 59°; C19-C20-C21-N22 143°; C20-C21-N22-H38 177°; C2 on C3 equatorial; C6 on C5 axial; C14 on C5 equatorial; C21 on C20 equatorial | 1.01 |
| 4 | C1-C2-C3-O4 113°; O4-C5-C14-F15 178°; C19-C20-C21-N22 153°; C20-C21-N22-H38 -74°; C2 on C3 equatorial; C6 on C5 axial; C14 on C5 equatorial; C21 on C20 equatorial | 1.35 |
| 5 | C1-C2-C3-O4 0°; O4-C5-C14-F15 178°; C19-C20-C21-N22 163°; C20-C21-N22-H38 -59°; C2 on C3 equatorial; C6 on C5 axial; C14 on C5 equatorial; C21 on C20 equatorial | 1.79 |